Computed bonds broken and formed (gas phase, 298.15 K, bond dissociation enthalpies in kcal/mol, from a machine-learned potential, ±0.6 kcal/mol):

CC(=O)NCOCc1ccncc1 + S -> CS + O=CNCOCc1ccncc1: ΔH 15.0 kcal/mol
  broken: C-C in CC(=O)NCOCc1ccncc1 90.0, S-H in S 90.9
  formed: C-S in CS 74.4, C-H in O=CNCOCc1ccncc1 91.5